# Conformers (calculated, gas phase, atoms numbered as in the SMILES, hydrogens last, ±0.4 kJ/mol)

## C[C@H]1CC[C@H]2NCNC[C@H]2C1

| conformer | shape | relative energy (kJ/mol) |
| --- | --- | --- |
| 1 | C1 on C2 equatorial; N6 on C5 axial; C9 on C10 equatorial; C4 on C5 equatorial; C11 on C10 axial | 0.00 |
| 2 | C1 on C2 equatorial; N6 on C5 axial; C9 on C10 equatorial; C4 on C5 equatorial; C11 on C10 axial | 7.45 |
| 3 | differs in other angles | 23.78 |
| 4 | differs in other angles | 28.73 |

## C[C@H]1CC[C@@H]2NCNC[C@H]2C1

| conformer | shape | relative energy (kJ/mol) |
| --- | --- | --- |
| 1 | C1 on C2 equatorial; N6 on C5 equatorial; C9 on C10 equatorial; C4 on C5 equatorial; C11 on C10 equatorial | 0.00 |
| 2 | C1 on C2 equatorial; N6 on C5 equatorial; C9 on C10 equatorial; C4 on C5 equatorial; C11 on C10 equatorial | 11.20 |
| 3 | differs in other angles | 26.33 |
| 4 | differs in other angles | 31.06 |